Computed positions (Å), relaxed positions (Å), forces (eV/Å, ±0.009) and work on the way back, half of force times distance (eV), a distorted molecule. Atoms in the order of the SMILES, hydrogens last

# C=CO[C@H]([SiH3])/C=C\N

atom x y z x0 y0 z0 Fx Fy Fz work
C1 0.490 -2.272 -1.120 0.545 -2.208 -1.238 7.918 10.042 -3.053 0.719
C2 1.121 -0.972 -1.433 1.083 -1.003 -1.425 -3.218 -3.494 2.114 0.124
O3 0.608 0.241 -1.014 0.571 0.206 -1.072 0.081 -1.767 -1.029 0.059
C4 -0.690 0.034 -0.448 -0.735 0.207 -0.461 -2.459 3.739 -3.625 0.402
Si5 -1.436 1.945 -0.503 -1.344 2.000 -0.523 5.176 -2.002 0.089 0.182
C6 -0.646 -0.271 0.915 -0.746 -0.301 0.950 -8.449 -5.005 -1.890 0.464
C7 0.140 0.001 1.817 0.213 -0.082 1.861 6.924 -1.389 9.587 0.521
N8 1.368 0.588 1.746 1.368 0.660 1.679 -3.297 1.969 -1.368 0.117
H9 0.986 -2.990 -1.517 1.084 -3.068 -1.602 3.174 -4.711 -2.396 0.441
H10 -0.349 -2.448 -0.783 -0.391 -2.366 -0.729 -8.014 -1.070 3.659 0.223
H11 2.038 -0.847 -1.967 2.038 -0.871 -1.916 0.410 -0.234 -0.088 0.001
H12 -1.443 -0.540 -1.160 -1.399 -0.410 -1.075 1.932 0.640 1.600 0.152
H13 -2.671 1.919 -0.103 -2.711 2.023 0.033 -4.607 0.014 1.509 0.195
H14 -0.544 2.772 0.320 -0.454 2.843 0.293 -0.065 -0.035 0.347 -0.009
H15 -1.251 2.430 -1.782 -1.372 2.493 -1.915 -0.062 0.724 -2.128 0.168
H16 -1.538 -0.940 1.323 -1.617 -0.860 1.264 1.700 1.446 -1.130 0.024
H17 0.199 -0.570 2.810 0.088 -0.476 2.861 -1.550 0.915 -1.184 0.099
H18 2.154 0.438 2.233 2.128 0.428 2.292 2.512 -1.074 2.280 0.040
H19 1.443 0.753 0.820 1.651 0.784 0.720 1.892 1.293 -3.296 0.382

Sum of the work: 4.305 eV. Energy above the relaxed shape: 4.263 eV